Computed conformers (gas phase, atoms numbered as in the SMILES, hydrogens last, ±0.4 kJ/mol):

CS(=O)(=O)C/C=C\c1cccc(Br)c1

conformer  shape                                                  relative energy (kJ/mol)
1          C1-S2-C5-C6 179°; S2-C5-C6-C7 112°; C6-C7-C8-C9 134°   0.0
2          C1-S2-C5-C6 -175°; S2-C5-C6-C7 -113°; C6-C7-C8-C9 47°  0.1
3          C1-S2-C5-C6 57°; S2-C5-C6-C7 108°; C6-C7-C8-C9 -45°    0.6
4          C1-S2-C5-C6 -66°; S2-C5-C6-C7 109°; C6-C7-C8-C9 53°    0.7
5          C1-S2-C5-C6 67°; S2-C5-C6-C7 -109°; C6-C7-C8-C9 128°   1.0

CS(=O)(=O)C/C=C\c1cccc(C(=O)O)c1

conformer  shape                                                                                               relative energy (kJ/mol)
1          C1-S2-C5-C6 175°; S2-C5-C6-C7 113°; C6-C7-C8-C9 -47°; C11-C12-C13-O14 -180°; C12-C13-O15-H27 -180°  0.0
2          C1-S2-C5-C6 -65°; S2-C5-C6-C7 109°; C6-C7-C8-C9 54°; C11-C12-C13-O14 -179°; C12-C13-O15-H27 -180°   0.8
3          C1-S2-C5-C6 -66°; S2-C5-C6-C7 111°; C6-C7-C8-C9 -131°; C11-C12-C13-O14 0°; C12-C13-O15-H27 -180°    0.9
4          C1-S2-C5-C6 67°; S2-C5-C6-C7 -110°; C6-C7-C8-C9 131°; C11-C12-C13-O14 179°; C12-C13-O15-H27 -180°   0.9
5          C1-S2-C5-C6 -67°; S2-C5-C6-C7 109°; C6-C7-C8-C9 52°; C11-C12-C13-O14 -1°; C12-C13-O15-H27 -180°     1.2

CS(=O)(=O)C/C=C/c1cccc(C(N)=O)c1

conformer  shape                                                                                               relative energy (kJ/mol)
1          C1-S2-C5-C6 66°; S2-C5-C6-C7 -116°; C6-C7-C8-C9 8°; C11-C12-C13-N14 -20°; C12-C13-N14-H27 -21°      0.0
2          C1-S2-C5-C6 -68°; S2-C5-C6-C7 117°; C6-C7-C8-C9 12°; C11-C12-C13-N14 17°; C12-C13-N14-H27 172°      0.1
3          C1-S2-C5-C6 -67°; S2-C5-C6-C7 118°; C6-C7-C8-C9 -160°; C11-C12-C13-N14 163°; C12-C13-N14-H27 -173°  0.9
4          C1-S2-C5-C6 -64°; S2-C5-C6-C7 117°; C6-C7-C8-C9 -164°; C11-C12-C13-N14 162°; C12-C13-N14-H27 -21°   0.9
5          C1-S2-C5-C6 -66°; S2-C5-C6-C7 117°; C6-C7-C8-C9 16°; C11-C12-C13-N14 -161°; C12-C13-N14-H27 22°     1.5